**Electron affinities of radicals (computed, gas phase, 298.15 K, from a machine-learned potential, ±2 kJ/mol)**

radical	anion	electron affinity (kJ/mol)
CCN=CC[NH]	CCN=CC[NH-]	99.3
CN(C)C1CCN(C[O])CC1	CN(C)C1CCN(C[O-])CC1	208.6
C=CC[CH]C(=O)Cl	C=CC[CH-]C(=O)Cl	245.1
[CH2]C(=O)COC(=O)C(N)Cl	[CH2-]C(=O)COC(=O)C(N)Cl	221.8
CC(=O)[CH]OC(=O)C(N)Cl	CC(=O)[CH-]OC(=O)C(N)Cl	209.5
CC(=O)COC(=O)[C](N)Cl	CC(=O)COC(=O)[C-](N)Cl	168.2